**Conformers, calculated (gas phase, atoms numbered as in the SMILES, hydrogens last, machine-learned potential, ±0.1 kcal/mol)**

CN(C)[C@H]1CCc2oc(O[C@H](Cl)c3ncns3)cc2C1

{"conformer": "1", "shape": "C1-N2-C4-C5 169°; O8-C9-O10-C11 -52°; C9-O10-C11-Cl12 -65°; O10-C11-C13-N14 -161°", "delta_e_kcal_per_mol": 0.00}
{"conformer": "2", "shape": "C1-N2-C4-C5 68°; O8-C9-O10-C11 -48°; C9-O10-C11-Cl12 -65°; O10-C11-C13-N14 -157°", "delta_e_kcal_per_mol": 0.19}
{"conformer": "3", "shape": "C1-N2-C4-C5 76°; O8-C9-O10-C11 -170°; C9-O10-C11-Cl12 -76°; O10-C11-C13-N14 -162°", "delta_e_kcal_per_mol": 0.25}
{"conformer": "4", "shape": "C1-N2-C4-C5 -64°; O8-C9-O10-C11 -172°; C9-O10-C11-Cl12 -75°; O10-C11-C13-N14 -163°", "delta_e_kcal_per_mol": 0.29}
{"conformer": "5", "shape": "C1-N2-C4-C5 -169°; O8-C9-O10-C11 -168°; C9-O10-C11-Cl12 -76°; O10-C11-C13-N14 -157°", "delta_e_kcal_per_mol": 0.50}

CN(C)[C@H]1CCc2oc(O[C@@H](Cl)c3ncns3)cc2C1

{"conformer": "1", "shape": "C1-N2-C4-C5 -173°; O8-C9-O10-C11 48°; C9-O10-C11-Cl12 65°; O10-C11-C13-N14 158°", "delta_e_kcal_per_mol": 0.00}
{"conformer": "2", "shape": "C1-N2-C4-C5 -63°; O8-C9-O10-C11 170°; C9-O10-C11-Cl12 76°; O10-C11-C13-N14 158°", "delta_e_kcal_per_mol": 0.05}
{"conformer": "3", "shape": "C1-N2-C4-C5 66°; O8-C9-O10-C11 167°; C9-O10-C11-Cl12 77°; O10-C11-C13-N14 157°", "delta_e_kcal_per_mol": 0.22}
{"conformer": "4", "shape": "C1-N2-C4-C5 65°; O8-C9-O10-C11 52°; C9-O10-C11-Cl12 66°; O10-C11-C13-N14 162°", "delta_e_kcal_per_mol": 0.33}
{"conformer": "5", "shape": "C1-N2-C4-C5 77°; O8-C9-O10-C11 -139°; C9-O10-C11-Cl12 68°; O10-C11-C13-N14 160°", "delta_e_kcal_per_mol": 1.15}

C=C[C@H](N/C=C/c1ccco1)C(C)=O

{"conformer": "1", "shape": "C1-C2-C3-N4 -129°; C2-C3-N4-C5 82°; C3-N4-C5-C6 -14°; C5-C6-C7-C8 177°; C2-C3-C12-C13 -53°; hydrogen bond N4-H···O14 2.10 Å", "delta_e_kcal_per_mol": 0.00}
{"conformer": "2", "shape": "C1-C2-C3-N4 17°; C2-C3-N4-C5 169°; C3-N4-C5-C6 14°; C5-C6-C7-C8 -179°; C2-C3-C12-C13 89°", "delta_e_kcal_per_mol": 0.91}
{"conformer": "3", "shape": "C1-C2-C3-N4 -130°; C2-C3-N4-C5 83°; C3-N4-C5-C6 -14°; C5-C6-C7-C8 4°; C2-C3-C12-C13 -53°; hydrogen bond N4-H···O14 2.10 Å", "delta_e_kcal_per_mol": 1.34}
{"conformer": "4", "shape": "C1-C2-C3-N4 -122°; C2-C3-N4-C5 75°; C3-N4-C5-C6 152°; C5-C6-C7-C8 179°; C2-C3-C12-C13 -50°", "delta_e_kcal_per_mol": 1.61}
{"conformer": "5", "shape": "C1-C2-C3-N4 -125°; C2-C3-N4-C5 49°; C3-N4-C5-C6 -158°; C5-C6-C7-C8 3°; C2-C3-C12-C13 -78°", "delta_e_kcal_per_mol": 3.52}

C=C[C@H](N/C=C\c1ccco1)C(C)=O

{"conformer": "1", "shape": "C1-C2-C3-N4 -4°; C2-C3-N4-C5 169°; C3-N4-C5-C6 152°; C5-C6-C7-C8 -179°; C2-C3-C12-C13 97°", "delta_e_kcal_per_mol": 0.00}
{"conformer": "2", "shape": "C1-C2-C3-N4 -123°; C2-C3-N4-C5 57°; C3-N4-C5-C6 -163°; C5-C6-C7-C8 179°; C2-C3-C12-C13 -77°", "delta_e_kcal_per_mol": 0.05}
{"conformer": "3", "shape": "C1-C2-C3-N4 13°; C2-C3-N4-C5 65°; C3-N4-C5-C6 -167°; C5-C6-C7-C8 179°; C2-C3-C12-C13 -68°", "delta_e_kcal_per_mol": 0.42}
{"conformer": "4", "shape": "C1-C2-C3-N4 -124°; C2-C3-N4-C5 55°; C3-N4-C5-C6 -162°; C5-C6-C7-C8 -15°; C2-C3-C12-C13 -77°", "delta_e_kcal_per_mol": 1.03}
{"conformer": "5", "shape": "C1-C2-C3-N4 -134°; C2-C3-N4-C5 176°; C3-N4-C5-C6 -158°; C5-C6-C7-C8 180°; C2-C3-C12-C13 77°", "delta_e_kcal_per_mol": 1.57}

c1ccc2c(SCc3nnn[nH]3)ccnc2c1

{"conformer": "1", "shape": "C4-C5-S6-C7 -178°; C5-S6-C7-C8 68°; S6-C7-C8-N9 -153°", "delta_e_kcal_per_mol": 0.00}
{"conformer": "2", "shape": "C4-C5-S6-C7 -67°; C5-S6-C7-C8 -59°; S6-C7-C8-N9 -99°", "delta_e_kcal_per_mol": 1.37}
{"conformer": "3", "shape": "C4-C5-S6-C7 -73°; C5-S6-C7-C8 -61°; S6-C7-C8-N9 132°", "delta_e_kcal_per_mol": 1.74}